Computed bond lengths and angles (isolated molecules, atoms numbered as in the SMILES, hydrogens last)

**O=C(O)c1ccc(Cl)[nH]1**

bond: length (Å)
- O1=C2: 1.210
- C2-O3: 1.345
- C2-C4: 1.451
- C4:C5: 1.380
- C5:C6: 1.413
- C6:C7: 1.378
- C7-Cl8: 1.702
- C7:N9: 1.353
- N9:C4: 1.371

angle: value (degrees)
- O1-C2-O3: 123.3
- O1-C2-C4: 123.9
- O3-C2-C4: 112.9
- C2-C4-C5: 133.2
- C2-C4-N9: 118.7
- C5-C4-N9: 108.1
- C4-C5-C6: 107.5
- C5-C6-C7: 106.3
- C6-C7-Cl8: 129.8
- C6-C7-N9: 109.4
- Cl8-C7-N9: 120.8
- C7-N9-C4: 108.7

**O=C(O)CCOCOCBr**

bond: length (Å)
- O1=C2: 1.200
- C2-O3: 1.353
- C2-C4: 1.505
- C4-C5: 1.511
- C5-O6: 1.421
- O6-C7: 1.390
- C7-O8: 1.414
- O8-C9: 1.377
- C9-Br10: 1.974

angle: value (degrees)
- O1-C2-O3: 122.4
- O1-C2-C4: 125.1
- O3-C2-C4: 112.4
- C2-C4-C5: 113.6
- C4-C5-O6: 107.2
- C5-O6-C7: 113.2
- O6-C7-O8: 112.8
- C7-O8-C9: 114.0
- O8-C9-Br10: 112.5

**O=C(c1ncc(S)cn1)c1cccc2c1CCO2**

bond: length (Å)
- O1=C2: 1.214
- C2-C3: 1.512
- C3:N4: 1.334
- N4:C5: 1.328
- C5:C6: 1.395
- C6-S7: 1.755
- C6:C8: 1.393
- C8:N9: 1.332
- C2-C10: 1.482
- C10:C11: 1.402
- C11:C12: 1.389
- C12:C13: 1.394
- C13:C14: 1.385
- C14:C15: 1.389
- C15-C16: 1.504
- C16-C17: 1.534
- C17-O18: 1.447
- N9:C3: 1.333
- C15:C10: 1.392
- O18-C14: 1.359

angle: value (degrees)
- O1-C2-C3: 118.5
- O1-C2-C10: 122.3
- C3-C2-C10: 119.2
- C2-C3-N4: 116.3
- C2-C3-N9: 117.1
- N4-C3-N9: 126.5
- C3-N4-C5: 116.3
- N4-C5-C6: 122.4
- C5-C6-S7: 124.1
- C5-C6-C8: 116.1
- S7-C6-C8: 119.8
- C6-C8-N9: 122.2
- C8-N9-C3: 116.5
- C2-C10-C11: 121.9

**C[C@H]1CCON[C@H](OCc2ccc3cc[nH]c3c2)C1**

bond: length (Å)
- C1-C2: 1.526
- C2-C3: 1.533
- C3-C4: 1.518
- C4-O5: 1.423
- O5-N6: 1.429
- N6-C7: 1.446
- C7-O8: 1.423
- O8-C9: 1.420
- C9-C10: 1.506
- C10:C11: 1.413
- C11:C12: 1.380
- C12:C13: 1.404
- C13:C14: 1.432
- C14:C15: 1.366
- C15:N16: 1.377
- N16:C17: 1.372
- C17:C18: 1.397
- C7-C19: 1.522
- C19-C2: 1.533
- C18:C10: 1.385
- C17:C13: 1.410

angle: value (degrees)
- C1-C2-C3: 113.4
- C1-C2-C19: 113.3
- C3-C2-C19: 111.8
- C2-C3-C4: 116.2
- C3-C4-O5: 112.2
- C4-O5-N6: 107.2
- O5-N6-C7: 111.0
- N6-C7-O8: 115.3
- N6-C7-C19: 112.1
- O8-C7-C19: 105.8
- C7-O8-C9: 114.2
- O8-C9-C10: 113.9
- C9-C10-C11: 119.3
- C9-C10-C18: 120.4